Enthalpies of isomers (computed, isolated molecules, 298.15 K)

C9H17N7O2S (±0.04 eV)

isomer                                            enthalpy above the lowest of these (eV)
CO[C@@H]1[C@@H](NC(C)=O)SCN[C@@H]1N(C)c1nn[nH]n1  1.232
NC[C@@H]1C[C@@H](OC(N)=O)C[C@H](NCn2ncnn2)S1      0.000

C7H11NO (±0.008 eV)

isomer           enthalpy above the lowest of these (eV)
C#CC/C(=N/CC)OC  0.178
C#CC/C(=N\CC)OC  0.000